Electron affinities of radicals, calculated (gas phase, 298.15 K, machine-learned potential, ±1.9 kJ/mol):

radical,anion,electron affinity (kJ/mol)
OCCC([S])=NO,OCCC([S-])=NO,281.1
COc1ccc2cccc([S])c2c1,COc1ccc2cccc([S-])c2c1,235.9
NCSSCB([O])O,NCSSCB([O-])O,298.5